**Isomers (calculated, isolated molecules, 298.15 K)**

C7H7F3O2 (±2 kJ/mol):

isomer: ΔH relative to the lowest isomer listed (kJ/mol)
C=C[C@H]1C[C@H](C(F)(F)F)OC1=O: 0.0
C=C(C)C(=O)CC(=O)C(F)(F)F: 64.2
C=C/C=C(\OC(F)(F)F)C(C)=O: 79.9
O=C(CC(=O)C(F)(F)F)C1CC1: 95.3
COCc1ccc(C(F)(F)F)o1: 101.2
O=C(C(=O)C(F)(F)F)C1CCC1: 124.0

C8H20N3P (±2 kJ/mol):

CP(C)N(N)[C@H]1CCCNCC1: 0.0
CN(C)[C@H]1C[C@@H](NN)[C@@H]1P(C)C: 95.0

C15H28O2S (±1.2 kJ/mol):

CC(C)(C)[C@H]1[C@@H]2O[C@H](C(C)(C)C)C[C@H](OCS)[C@@H]21: 0.0
CC(C)(C)[C@H]1[C@H]2O[C@H](C(C)(C)C)C[C@@H](OCS)[C@@H]21: 133.9

C15H22N4S (±4 kJ/mol):

CN(c1cnccn1)[C@H]1CCC[C@]23CCS[C@H]2CN[C@H]13: 0.0
C[C@H](CSc1cnn[nH]1)c1c[nH]c2c1CCCCCC2: 62.7